# Tautomers (calculated, gas phase, 298.15 K, ±1.9 kJ/mol)

tautomer A: tautomer B | ΔH (A to B) (kJ/mol) | ΔG (A to B) (kJ/mol) | B at equilibrium (%)
- N=C(O)c1ncc(CO)[nH]1: NC(=O)c1nc(CO)c[nH]1 | -53 | -56 | >99
- N=C(O)C1N=CC(CO)=N1: NC(=O)c1nc(CO)c[nH]1 | -150 | -152 | >99
- N=C(O)c1nc(CO)c[nH]1: NC(=O)c1nc(CO)c[nH]1 | -52 | -54 | >99
- NC(O)=C1N=CC(CO)=N1: NC(=O)c1nc(CO)c[nH]1 | -79 | -80 | >99
- NC(O)=C1N=CC(Cc2ccccc2)=N1: NC(=O)c1nc(Cc2ccccc2)c[nH]1 | -84 | -85 | >99
- NC(O)=c1ncc(=Cc2ccccc2)[nH]1: NC(=O)c1nc(Cc2ccccc2)c[nH]1 | -164 | -165 | >99
- N=C(O)C1N=CC(Cc2ccccc2)=N1: NC(=O)c1nc(Cc2ccccc2)c[nH]1 | -152 | -153 | >99
- N=C(O)c1nc(Cc2ccccc2)c[nH]1: NC(=O)c1nc(Cc2ccccc2)c[nH]1 | -56 | -58 | >99
- NC(O)=C1N=CC(F)=N1: NC(=O)c1nc(F)c[nH]1 | -70 | -71 | >99
- N=C(O)C1N=CC(F)=N1: NC(=O)c1nc(F)c[nH]1 | -140 | -140 | >99
- N=C(O)c1nc(F)c[nH]1: NC(=O)c1nc(F)c[nH]1 | -54 | -56 | >99
- N=C(O)c1ncc(F)[nH]1: NC(=O)c1nc(F)c[nH]1 | -80 | -81 | >99